Tautomers, computed (gas phase, 298.15 K, ±0.3 to 0.7 kcal/mol):

tautomer A: tautomer B, ΔH (A to B) (kcal/mol), ΔG (A to B) (kcal/mol)
CSC(N)C(=O)O: CSC(N)=C(O)O, 20.1, 19.9
CSC(N)C(=O)O: CSC(=N)C(O)O, 17.3, 17.2
CSC(NN(C)C)C(=O)O: CSC(NN(C)C)=C(O)O, 15.6, 16.3
CSC(Nc1ccc(C(F)(F)F)cc1)C(=O)O: CSC(Nc1ccc(C(F)(F)F)cc1)=C(O)O, 16.0, 15.9
CSC(Nc1ccc(C(F)(F)F)cc1)C(=O)O: CSC(=Nc1ccc(C(F)(F)F)cc1)C(O)O, 19.8, 19.1
CSNC(C(=O)O)P(C)C: CSNC(=C(O)O)P(C)C, 20.2, 19.5